## Computed enthalpies of isomers (gas phase, 298.15 K)

### C12H12O5 (±0.7 kcal/mol)

isomer,ΔH relative to the lowest isomer listed (kcal/mol)
COC(=O)/C(O)=C/C(=O)COc1ccccc1,28.6
COC(=O)CC(=O)OC(=O)Cc1ccccc1,0.0

### C4H6N2O2 (±0.18 kcal/mol)

isomer,ΔH relative to the lowest isomer listed (kcal/mol)
C=C/C=N\C[N+](=O)[O-],3.3
C=C/C=N/C[N+](=O)[O-],0.0

### C8H12O3 (±0.2 kcal/mol)

isomer,ΔH relative to the lowest isomer listed (kcal/mol)
C/C=C\C(=O)OCCC(C)=O,1.7
C/C=C/C(=O)OCCC(C)=O,0.0